# Calculated electron affinities of radicals (gas phase, 298.15 K, ±2 kJ/mol)

radical                   anion                      electron affinity (kJ/mol)
[NH]c1ccc(BCC(F)(F)F)cc1  [NH-]c1ccc(BCC(F)(F)F)cc1  265
[NH]c1ccc(BCCF)cc1        [NH-]c1ccc(BCCF)cc1        249